Conformers of CS[C@@H](O)Cc1nccc(Cc2ncncc2NO)n1, calculated (isolated molecules, atoms numbered as in the SMILES, hydrogens last, machine-learned potential, ±0.4 kJ/mol):

conformer  shape                                                                                                                                                         ΔE (kJ/mol)
1          C1-S2-C3-O4 59°; S2-C3-O4-H25 75°; S2-C3-C5-C6 -57°; C3-C5-C6-N7 122°; C9-C10-C11-C12 88°; hydrogen bond O4-H···N20 2.05 Å; hydrogen bond N18-H···N20 2.13 Å  0.0
2          C1-S2-C3-O4 -66°; S2-C3-O4-H25 -50°; S2-C3-C5-C6 56°; C3-C5-C6-N7 64°; C9-C10-C11-C12 74°; hydrogen bond O19-H···N20 1.90 Å                                   4.5
3          C1-S2-C3-O4 64°; S2-C3-O4-H25 53°; S2-C3-C5-C6 63°; C3-C5-C6-N7 -121°; C9-C10-C11-C12 -103°; hydrogen bond N18-H···N20 2.05 Å                                 5.1
4          C1-S2-C3-O4 62°; S2-C3-O4-H25 56°; S2-C3-C5-C6 67°; C3-C5-C6-N7 -159°; C9-C10-C11-C12 -174°                                                                   7.1
5          C1-S2-C3-O4 66°; S2-C3-O4-H25 55°; S2-C3-C5-C6 70°; C3-C5-C6-N7 82°; C9-C10-C11-C12 -44°                                                                      10.3